Bonds broken and formed, computed (gas phase, 298.15 K, bond dissociation enthalpies in kcal/mol, from a machine-learned potential, ±0.6 kcal/mol)

NCCCc1cccc([N+](=O)[O-])c1 + chlorine, ClCl -> NCCCl + O=[N+]([O-])c1cccc(CCl)c1; broken C-C in NCCCc1cccc([N+](=O)[O-])c1 79.1, Cl-Cl in chlorine, ClCl 57.8; formed C-Cl in NCCCl 86.0, C-Cl in O=[N+]([O-])c1cccc(CCl)c1 71.1; ΔH 136.9 - 157.1 = -20.2 kcal/mol

NCCc1cccc(CO)c1 + hydrogen, [H][H] -> water, O + Cc1cccc(CCN)c1; broken O-C in NCCc1cccc(CO)c1 81.2, H-H in hydrogen, [H][H] 104.1; formed O-H in water, O 118.6, C-H in Cc1cccc(CCN)c1 89.5; ΔH 185.3 - 208.1 = -22.8 kcal/mol